## Reaction energies, computed (gas phase, 298.15 K, ±3 kJ/mol)

reaction,type,heat of reaction (kJ/mol),Gibbs energy of reaction (kJ/mol),log10 K
CCCC(C)COC(C)=O + O (water) → CC(=O)O (acetic acid) + CCCC(C)CO,hydrolysis of the C(=O)-O bond,18.9,9.4,-1.6
CCCC(C)COC(C)=O + C (methane) → CCCC (butane) + CCCOC(C)=O,exchange of groups with methane,15.3,4.1,-0.7